## Calculated electron affinities of radicals (gas phase, 298.15 K, from a machine-learned potential, ±0.03 eV)

radical,anion,electron affinity (eV)
CC(=O)Nc1cccc(Cn2cc(C[O])nc2C(F)F)c1Cl,CC(=O)Nc1cccc(Cn2cc(C[O-])nc2C(F)F)c1Cl,2.309
[CH2]C(=O)Nc1cccc(Cn2cc(CO)nc2C(F)F)c1Cl,[CH2-]C(=O)Nc1cccc(Cn2cc(CO)nc2C(F)F)c1Cl,2.346
CC(=O)[N]c1cccc(Cn2cc(CO)nc2C(F)F)c1Cl,CC(=O)[N-]c1cccc(Cn2cc(CO)nc2C(F)F)c1Cl,3.215
[O]B(O)c1cnccn1,[O-]B(O)c1cnccn1,3.533